Computed torsional profiles (gas phase, the rest relaxed at each angle, atoms numbered as in the SMILES, hydrogens last, machine-learned potential, ±0.4 kJ/mol):

**N#CCCC(=O)Cl**

C3-C4-C5-O6 angle (degrees)	energy (kJ/mol)
0	0.0
15	0.1
30	2.3
45	5.4
60	7.7
75	8.9
90	8.4
105	5.7
120	4.4
135	4.5
150	5.9
165	8.0
180	10.0
195	8.0
210	5.9
225	4.5
240	4.4
255	5.7
270	8.4
285	8.9
300	7.7
315	5.4
330	2.3
345	0.1

**O=C[C@@H]1CNC1=O**

O1-C2-C3-C4 angle (degrees)	energy (kJ/mol)
0	0.0
15	1.8
30	5.0
45	8.8
60	11.9
75	13.9
90	15.4
105	16.7
120	17.9
135	18.6
150	17.8
165	14.9
180	11.0
195	7.7
210	5.9
225	5.7
240	6.8
255	8.9
270	10.8
285	11.2
300	9.2
315	5.6
330	2.1
345	0.1

**C[Si](C)(C)C[N+](=O)[O-]**

Si2-C5-N6-O7 angle (degrees)	energy (kJ/mol)
0	8.8
15	8.2
30	6.5
45	4.2
60	1.8
75	0.3
90	0.0
105	0.5
120	2.1
135	4.3
150	6.5
165	8.2
180	8.8
195	8.2
210	6.5
225	4.3
240	2.1
255	0.5
270	0.0
285	0.3
300	1.8
315	4.2
330	6.5
345	8.2

**CS(=O)(=O)[C@@H]1CC[C@@H](CC#N)C1=O**

C1-S2-C5-C6 angle (degrees)	energy (kJ/mol)
0	34.3
15	36.1
30	33.0
45	29.0
60	26.7
75	25.8
90	25.2
105	25.0
120	23.2
135	18.5
150	11.5
165	4.5
180	0.0
195	0.8
210	6.6
225	13.2
240	18.0
255	19.2
270	17.3
285	15.3
300	15.7
315	18.0
330	21.9
345	27.9

**CS[C@@H]1COC(=O)C1**

C1-S2-C3-C4 angle (degrees)	energy (kJ/mol)
0	17.3
15	15.3
30	10.5
45	5.1
60	2.2
75	2.1
90	5.9
105	10.9
120	14.0
135	12.6
150	7.5
165	2.7
180	0.3
195	0.4
210	2.4
225	4.9
240	5.9
255	4.7
270	2.0
285	0.0
300	0.1
315	3.3
330	9.3
345	15.2

**C[S@@](=O)n1cccc1**

C1-S2-N4-C5 angle (degrees)	energy (kJ/mol)
0	10.8
15	12.6
30	12.8
45	11.7
60	9.3
75	4.2
90	1.4
105	0.3
120	0.0
135	0.4
150	1.8
165	4.7
180	9.5
195	12.6
210	11.0
225	9.5
240	7.9
255	5.6
270	2.9
285	0.7
300	0.0
315	1.3
330	4.1
345	7.6